# Calculated vibrations of CC(=O)N[C@H]1C[C@@H](S)CCC1=O, C8H13NO2S (isolated molecules, harmonic)

Frequencies (harmonic, cm-1): 38, 61, 77, 89, 98, 177, 190, 204, 220, 273, 315, 322, 390, 439, 446, 498, 510, 588, 646, 646, 700, 770, 815, 857, 873, 928, 948, 984, 1005, 1016, 1056, 1062, 1092, 1112, 1135, 1175, 1208, 1219, 1252, 1276, 1281, 1306, 1346, 1348, 1372, 1387, 1396, 1414, 1478, 1480, 1492, 1494, 1508, 1543, 1736, 1775, 2704, 3019, 3034, 3040, 3043, 3054, 3059, 3099, 3115, 3126, 3142, 3154, 3612
Zero-point energy: 129.0 kcal/mol
Entropy at 298.15 K (vibrations below 60 cm^-1 counted as 60): 475.5 J/(mol K)
Rotational constants (GHz): 1.180, 0.502, 0.376